Computed electron affinities of radicals (isolated molecules, 298.15 K, ±0.5 kcal/mol)

radical: anion; electron affinity (kcal/mol)
CCn1cccc1[NH]: CCn1cccc1[NH-]; 22.4